Conformers (computed, isolated molecules, atoms numbered as in the SMILES, hydrogens last, ±0.4 kJ/mol)

CC(C)(C)CS(=O)(=O)c1ccccc1Cl

conformer	shape	energy above the lowest (kJ/mol)
1	C1-C2-C5-S6 -76°; C2-C5-S6-O7 51°; C5-S6-C9-C10 112°	0.0
2	C1-C2-C5-S6 -72°; C2-C5-S6-O7 166°; C5-S6-C9-C10 119°	1.2
3	C1-C2-C5-S6 -171°; C2-C5-S6-O7 -175°; C5-S6-C9-C10 117°	2.6

CC(=O)[C@H]1CCc2cccnc2[C@@H]1[N+](=O)[O-]

conformer	shape	energy above the lowest (kJ/mol)
1	C1-C2-C4-C5 -168°; C12-C13-N14-O15 -17°	0.0
2	C1-C2-C4-C5 73°; C12-C13-N14-O15 153°	1.3
3	C1-C2-C4-C5 139°; C12-C13-N14-O15 -56°	3.0
4	C1-C2-C4-C5 113°; C12-C13-N14-O15 -62°	3.9
5	C1-C2-C4-C5 -87°; C12-C13-N14-O15 -52°	8.0

C=C[C@H](S/C=C/[N+](=O)[O-])c1ccc(F)cc1

conformer	shape	energy above the lowest (kJ/mol)
1	C1-C2-C3-S4 -113°; C2-C3-S4-C5 58°; C3-S4-C5-C6 170°; C5-C6-N7-O8 -180°; C2-C3-C10-C11 61°	0.0
2	C1-C2-C3-S4 -109°; C2-C3-S4-C5 -173°; C3-S4-C5-C6 -171°; C5-C6-N7-O8 180°; C2-C3-C10-C11 -118°	3.1
3	C1-C2-C3-S4 2°; C2-C3-S4-C5 -73°; C3-S4-C5-C6 170°; C5-C6-N7-O8 1°; C2-C3-C10-C11 27°	4.0
4	C1-C2-C3-S4 -118°; C2-C3-S4-C5 -75°; C3-S4-C5-C6 166°; C5-C6-N7-O8 -179°; C2-C3-C10-C11 -173°	6.0

O=C(O)[C@H]1C[C@H](Cc2ccccc2)CO1

conformer	shape	energy above the lowest (kJ/mol)
1	O1-C2-O3-H16 -180°; O1-C2-C4-C5 57°; C5-C6-C7-C8 -178°; C6-C7-C8-C9 102°; hydrogen bond O3-H···O15 1.89 Å	0.0
2	O1-C2-O3-H16 180°; O1-C2-C4-C5 58°; C5-C6-C7-C8 65°; C6-C7-C8-C9 76°; hydrogen bond O3-H···O15 1.89 Å	1.5
3	O1-C2-O3-H16 178°; O1-C2-C4-C5 60°; C5-C6-C7-C8 -177°; C6-C7-C8-C9 104°; hydrogen bond O3-H···O15 1.91 Å	2.3
4	O1-C2-O3-H16 -180°; O1-C2-C4-C5 57°; C5-C6-C7-C8 -59°; C6-C7-C8-C9 -92°; hydrogen bond O3-H···O15 1.89 Å	3.3
5	O1-C2-O3-H16 178°; O1-C2-C4-C5 62°; C5-C6-C7-C8 63°; C6-C7-C8-C9 -103°; hydrogen bond O3-H···O15 1.91 Å	3.3

COC(=O)[C@H]1CC[C@H]1CC(C)=O

conformer	shape	energy above the lowest (kJ/mol)
1	C1-O2-C3-O4 -5°; O2-C3-C5-C6 143°; C7-C8-C9-C10 170°; C8-C9-C10-C11 -167°	0.0
2	C1-O2-C3-O4 -1°; O2-C3-C5-C6 111°; C7-C8-C9-C10 165°; C8-C9-C10-C11 180°	6.7
3	C1-O2-C3-O4 0°; O2-C3-C5-C6 171°; C7-C8-C9-C10 -75°; C8-C9-C10-C11 174°	7.9

CS[C@]1(OC[C@]23CCC[C@H]2CNCN3)CCC[C@H](C)C1

conformer	shape	energy above the lowest (kJ/mol)
1	C1-S2-C3-O4 97°; S2-C3-O4-C5 -62°; C3-O4-C5-C6 175°; O4-C5-C6-C7 62°; S2 on C3 equatorial; O4 on C3 axial; C19 on C18 equatorial; C5 on C6 axial; C7 on C6 equatorial; C9 on C10 axial	0.0
2	C1-S2-C3-O4 54°; S2-C3-O4-C5 51°; C3-O4-C5-C6 152°; O4-C5-C6-C7 57°	14.9
3	C1-S2-C3-O4 102°; S2-C3-O4-C5 -65°; C3-O4-C5-C6 161°; O4-C5-C6-C7 69°	18.7
4	C1-S2-C3-O4 170°; S2-C3-O4-C5 -71°; C3-O4-C5-C6 -180°; O4-C5-C6-C7 -53°	22.7
5	C1-S2-C3-O4 -56°; S2-C3-O4-C5 -60°; C3-O4-C5-C6 171°; O4-C5-C6-C7 58°	28.4